Enthalpies of isomers (computed, gas phase, 298.15 K, from a machine-learned potential, ±0.02 eV):

C10H15NO:

isomer: relative enthalpy (eV)
- COc1ccc([C@H](C)CN)cc1: 0.526
- NC[C@H](O)CCc1ccccc1: 0.070
- COc1ccc(CCCN)cc1: 0.616
- C[C@H](CN)COc1ccccc1: 0.498
- Cc1ccc(C[C@H](O)CN)cc1: 0.000
- CO[C@H](CN)Cc1ccccc1: 0.628

C8H8N2O2:

- O=[N+]([O-])c1ncccc1C1CC1: 4.279
- CC(=O)Nc1cccnc1C=O: 0.162
- CC(=O)c1cccnc1C(N)=O: 0.000
- O=[N+]([O-])c1cccnc1C1CC1: 4.196

C14H24N6O2S:

- CC[C@]1(O)CC[C@H]2CC[C@@H](CO)[C@]2(/N=C\c2nnns2)[C@@H]1NN: 0.263
- CC[C@]1(O)CC[C@H]2CC[C@@H](CO)[C@@]2(/N=C/c2nnns2)[C@H]1NN: 0.017
- CC[C@]1(O)CC[C@H]2CC[C@@H](CO)[C@]2(/N=C/c2nnns2)[C@H]1NN: 0.000
- CC[C@]1(O)CC[C@H]2CC[C@H](CO)[C@]2(/N=C/c2nnns2)[C@@H]1NN: 0.056